Conformers (computed, gas phase, atoms numbered as in the SMILES, hydrogens last, from a machine-learned potential, ±0.1 kcal/mol)

C[C@]1(C(=O)OCCO[C@H](O)c2nsc3cccnc23)CCCNC1:

conformer: shape, energy above the lowest (kcal/mol)
1: C1-C2-C3-O4 102°; C2-C3-O5-C6 -179°; C3-O5-C6-C7 156°; O5-C6-C7-O8 -66°; C6-C7-O8-C9 -81°; C1 on C2 equatorial; C3 on C2 axial; hydrogen bond O10-H···N18 2.10 Å, 0.00
2: C1-C2-C3-O4 110°; C2-C3-O5-C6 179°; C3-O5-C6-C7 -83°; O5-C6-C7-O8 -172°; C6-C7-O8-C9 -173°; C1 on C2 equatorial; C3 on C2 axial; hydrogen bond O10-H···N18 2.05 Å, 1.46
3: C1-C2-C3-O4 -25°; C2-C3-O5-C6 168°; C3-O5-C6-C7 -73°; O5-C6-C7-O8 -40°; C6-C7-O8-C9 -60°; C1 on C2 axial; C3 on C2 equatorial; hydrogen bond O10-H···N18 2.09 Å, 2.24
4: C1-C2-C3-O4 -107°; C2-C3-O5-C6 -178°; C3-O5-C6-C7 -79°; O5-C6-C7-O8 -52°; C6-C7-O8-C9 -46°; C1 on C2 axial; C3 on C2 equatorial; hydrogen bond O10-H···N12 2.16 Å, 3.98
5: C1-C2-C3-O4 -177°; C2-C3-O5-C6 179°; C3-O5-C6-C7 176°; O5-C6-C7-O8 180°; C6-C7-O8-C9 176°; C1 on C2 axial; C3 on C2 equatorial; hydrogen bond O10-H···N18 2.08 Å, 4.23

C=C[C@H](S)OC(=O)C[N+](=O)[O-]:

1: C1-C2-C3-S4 117°; C2-C3-S4-H16 161°; C2-C3-O5-C6 -163°; C3-O5-C6-O7 0°; O5-C6-C8-N9 -17°, 0.00
2: C1-C2-C3-S4 116°; C2-C3-S4-H16 161°; C2-C3-O5-C6 -164°; C3-O5-C6-O7 2°; O5-C6-C8-N9 -174°, 0.31
3: C1-C2-C3-S4 -117°; C2-C3-S4-H16 169°; C2-C3-O5-C6 -164°; C3-O5-C6-O7 1°; O5-C6-C8-N9 -174°, 0.70
4: C1-C2-C3-S4 -118°; C2-C3-S4-H16 169°; C2-C3-O5-C6 -164°; C3-O5-C6-O7 -2°; O5-C6-C8-N9 -41°, 1.00
5: C1-C2-C3-S4 -23°; C2-C3-S4-H16 161°; C2-C3-O5-C6 -161°; C3-O5-C6-O7 2°; O5-C6-C8-N9 -170°, 1.03

18
C=C[C@H](S)OC(=O)C[N+](=O)[O-] conformer 1, 0.00 kcal/mol
C -1.8942 -1.0911 -1.4312
C -0.6444 -1.2649 -1.8520
C 0.5719 -0.7871 -1.1299
S 1.5767 -2.2189 -0.6639
O 0.1463 -0.0336 0.0175
C 1.0686 0.7433 0.5763
O 2.2061 0.8659 0.2104
C 0.5403 1.4621 1.7996
N -0.9473 1.4578 1.8426
O -1.4875 0.6543 2.5834
O -1.5144 2.2558 1.1141
H -2.7195 -1.4702 -2.0147
H -2.1205 -0.5712 -0.5125
H -0.4339 -1.7914 -2.7734
H 1.1805 -0.1374 -1.7551
H 2.7056 -1.5260 -0.4727
H 0.8681 2.4950 1.7697
H 0.8977 0.9576 2.6918

18
C=C[C@H](S)OC(=O)C[N+](=O)[O-] conformer 2, 0.31 kcal/mol
C 0.5705 2.9765 0.1064
C 1.4285 2.1386 -0.4686
C 1.1925 0.6793 -0.6758
S 1.1376 0.3519 -2.4563
O -0.0343 0.3153 -0.0217
C -0.2140 -0.9975 0.1620
O 0.5619 -1.8601 -0.1353
C -1.5702 -1.2209 0.7940
N -1.7154 -2.6592 1.1339
O -2.2819 -3.3676 0.3198
O -1.2419 -3.0196 2.1978
H -0.3836 2.6410 0.4829
H 0.8181 4.0216 0.2117
H 2.3784 2.4904 -0.8482
H 1.9953 0.0813 -0.2501
H 1.3709 -0.9620 -2.3531
H -1.6591 -0.6488 1.7116
H -2.3533 -0.9602 0.0890

18
C=C[C@H](S)OC(=O)C[N+](=O)[O-] conformer 3, 0.70 kcal/mol
C -2.3178 0.5314 -2.5089
C -1.1516 -0.0351 -2.2125
C -0.2071 0.5540 -1.2224
S 1.3357 0.9965 -2.0563
O 0.0065 -0.4573 -0.2072
C 0.5578 -0.0177 0.9279
O 0.8586 1.1174 1.1677
C 0.7552 -1.1893 1.8646
N 1.2399 -0.6846 3.1743
O 2.4448 -0.6844 3.3588
O 0.3906 -0.2953 3.9576
H -2.6340 1.4475 -2.0288
H -2.9798 0.0972 -3.2428
H -0.8316 -0.9517 -2.6922
H -0.6202 1.4362 -0.7418
H 1.8328 1.7002 -1.0322
H 1.5061 -1.8621 1.4629
H -0.1860 -1.7028 2.0311

18
C=C[C@H](S)OC(=O)C[N+](=O)[O-] conformer 4, 1.00 kcal/mol
C -0.7603 -0.4230 -3.0386
C -1.0854 -0.6906 -1.7775
C -0.0692 -1.0503 -0.7492
S -0.4010 -2.7206 -0.1394
O -0.1912 -0.0658 0.3057
C 0.8296 -0.0027 1.1578
O 1.8036 -0.7063 1.1411
C 0.5870 1.0459 2.2201
N -0.0184 2.2741 1.6297
O -1.0895 2.6490 2.0729
O 0.6249 2.8184 0.7476
H -1.5154 -0.1759 -3.7695
H 0.2689 -0.4441 -3.3702
H -2.1145 -0.6648 -1.4419
H 0.9427 -1.0032 -1.1414
H 0.7547 -2.8430 0.5235
H 1.5360 1.3321 2.6596
H -0.1025 0.6708 2.9697

COc1ccc([C@H](N)CCN)cc1:

1: C1-O2-C3-C4 180°; C5-C6-C7-N8 44°; C6-C7-N8-H20 60°; C6-C7-C9-C10 -61°; C7-C9-C10-N11 -62°, 0.00
2: C1-O2-C3-C4 -179°; C5-C6-C7-N8 -141°; C6-C7-N8-H20 61°; C6-C7-C9-C10 -60°; C7-C9-C10-N11 -62°, 0.04
3: C1-O2-C3-C4 1°; C5-C6-C7-N8 -133°; C6-C7-N8-H20 50°; C6-C7-C9-C10 172°; C7-C9-C10-N11 52°, 0.06
4: C1-O2-C3-C4 0°; C5-C6-C7-N8 -130°; C6-C7-N8-H20 62°; C6-C7-C9-C10 -56°; C7-C9-C10-N11 -62°, 0.38
5: C1-O2-C3-C4 -179°; C5-C6-C7-N8 -132°; C6-C7-N8-H20 -64°; C6-C7-C9-C10 -57°; C7-C9-C10-N11 -59°, 0.66

CP(C)[C@H]1C[C@H](OC(=O)c2cnc3ccncc3c2)N(C(N)=O)S1:

1: C1-P2-C4-C5 -167°; C5-C6-O7-C8 165°; C6-O7-C8-O9 -4°; O7-C8-C10-C11 -1°; C6-N20-C21-N22 -23°; hydrogen bond N22-H···O9 1.97 Å, 0.00
2: C1-P2-C4-C5 -64°; C5-C6-O7-C8 163°; C6-O7-C8-O9 -3°; O7-C8-C10-C11 177°; C6-N20-C21-N22 -23°; hydrogen bond N22-H···O9 1.97 Å, 0.01
3: C1-P2-C4-C5 63°; C5-C6-O7-C8 164°; C6-O7-C8-O9 -4°; O7-C8-C10-C11 178°; C6-N20-C21-N22 -23°; hydrogen bond N22-H···O9 1.96 Å, 1.35
4: C1-P2-C4-C5 -165°; C5-C6-O7-C8 91°; C6-O7-C8-O9 -7°; O7-C8-C10-C11 -2°; C6-N20-C21-N22 -165°, 2.16